Enthalpies of isomers of C13H23F2N3O2, computed (gas phase, 298.15 K, ±0.013 eV):

isomer: enthalpy above the lowest of these (eV)
- C=C(/C=N/O)[C@H]1CC[C@H](OCC(F)F)[C@@H](N)N(CC)C1: 0.000
- C=C(/C=N/O)[C@H]1CC[C@@H](OCC(F)F)[C@H](N)N(CC)C1: 0.039
- C=C(/C=N/O)[C@H]1CC[C@@H](OCC(F)F)[C@@H](N)N(CC)C1: 0.061
- C=C(/C=N/O)[C@H]1CC[C@H](OCC(F)F)[C@H](N)N(CC)C1: 0.011